# Geometry and vibrations, computed (isolated molecules, Å, at the energy minimum)

## O=C(N[C@H]1N[C@H]2CCC[C@H]2CO1)[C@@H]1CCC[C@@H]2CNO[C@@H]2N1, C15H26N4O3

Harmonic vibrations (cm^-1): 16, 32, 34, 45, 80, 92, 98, 120, 174, 181, 198, 210, 263, 281, 286, 301, 314, 320, 379, 395, 414, 442, 463, 481, 498, 544, 563, 586, 620, 640, 672, 690, 726, 736, 744, 769, 793, 813, 816, 838, 859, 864, 879, 890, 905, 915, 921, 943, 952, 969, 978, 997, 999, 1010, 1022, 1024, 1040, 1042, 1061, 1063, 1077, 1079, 1085, 1100, 1125, 1134, 1165, 1172, 1186, 1191, 1210, 1216, 1226, 1238, 1250, 1270, 1274, 1283, 1288, 1294, 1300, 1311, 1316, 1329, 1332, 1341, 1349, 1350, 1356, 1362, 1363, 1367, 1392, 1395, 1397, 1399, 1404, 1412, 1419, 1451, 1481, 1489, 1494, 1497, 1498, 1502, 1508, 1512, 1523, 1538, 1568, 1732, 3000, 3013, 3021, 3033, 3034, 3037, 3038, 3042, 3044, 3047, 3054, 3060, 3065, 3068, 3070, 3088, 3091, 3105, 3105, 3112, 3113, 3122, 3454, 3499, 3512, 3576
Zero-point energy: 267.3 kcal/mol
Entropy at 298.15 K (vibrations below 60 cm^-1 counted as 60): 592.3 J/(mol K)
Rotational constants (GHz): 0.716, 0.132, 0.129

48
O=C(N[C@H]1N[C@H]2CCC[C@H]2CO1)[C@@H]1CCC[C@@H]2CNO[C@@H]2N1 C15H26N4O3
O -0.26 -1.10 -1.51
C 0.44 -0.31 -0.89
N 0.00 0.81 -0.30
C -1.38 1.18 -0.14
N -2.07 1.10 -1.39
C -3.52 1.20 -1.24
C -4.20 0.89 -2.57
C -4.41 -0.62 -2.53
C -4.90 -0.85 -1.09
C -4.08 0.14 -0.24
C -2.91 -0.55 0.44
O -1.98 0.43 0.91
C 1.94 -0.59 -0.74
C 2.10 -1.83 0.15
C 1.97 -1.51 1.64
C 3.33 -1.22 2.27
C 4.10 -0.00 1.75
C 3.72 1.34 2.36
N 4.39 2.33 1.52
O 4.60 1.66 0.22
C 4.00 0.39 0.27
N 2.62 0.57 -0.18
H 0.69 1.29 0.26
H -1.40 2.21 0.22
H -1.81 0.23 -1.84
H -3.74 2.21 -0.89
H -3.60 1.24 -3.41
H -5.17 1.39 -2.61
H -5.11 -0.98 -3.28
H -3.46 -1.14 -2.69
H -4.78 -1.88 -0.76
H -5.96 -0.61 -1.03
H -4.69 0.62 0.52
H -2.42 -1.25 -0.23
H -3.23 -1.10 1.33
H 2.29 -0.85 -1.75
H 1.35 -2.54 -0.17
H 3.07 -2.28 -0.04
H 1.55 -2.38 2.15
H 1.27 -0.69 1.80
H 3.95 -2.11 2.12
H 3.22 -1.10 3.35
H 5.16 -0.16 1.94
H 4.07 1.45 3.39
H 2.64 1.49 2.33
H 5.34 2.41 1.85
H 4.59 -0.25 -0.39
H 2.66 1.31 -0.87

## C[S@](=O)C[C@H](Br)C1CC1, C6H11BrOS

Harmonic vibrations (cm^-1): 65, 77, 95, 118, 154, 204, 212, 252, 280, 330, 360, 384, 484, 669, 702, 734, 780, 815, 844, 903, 944, 950, 963, 985, 1059, 1080, 1090, 1110, 1130, 1139, 1170, 1203, 1224, 1263, 1269, 1333, 1336, 1438, 1449, 1457, 1475, 1478, 1519, 3043, 3050, 3109, 3124, 3145, 3149, 3149, 3159, 3165, 3234, 3246
Zero-point energy: 101.6 kcal/mol
Entropy at 298.15 K (vibrations below 60 cm^-1 counted as 60): 439.2 J/(mol K)
Rotational constants (GHz): 1.352, 0.586, 0.443

20
C[S@](=O)C[C@H](Br)C1CC1 C6H11BrOS
C 0.11 -1.21 -3.00
S -0.56 -0.44 -1.52
O -0.84 0.98 -1.87
C 1.01 -0.42 -0.61
C 0.88 0.46 0.61
Br 2.65 0.57 1.45
C -0.13 0.00 1.61
C -0.67 0.99 2.60
C -1.55 0.52 1.47
H 0.47 -2.21 -2.75
H -0.70 -1.27 -3.72
H 0.91 -0.59 -3.39
H 1.78 -0.04 -1.28
H 1.25 -1.45 -0.33
H 0.66 1.48 0.30
H -0.01 -1.02 1.95
H -0.89 0.63 3.59
H -0.28 1.99 2.54
H -1.74 1.20 0.66
H -2.35 -0.17 1.70

## Nc1cccc(C(=O)CS)c1, C8H9NOS

Harmonic vibrations (cm^-1): 29, 70, 131, 139, 214, 225, 263, 279, 299, 402, 417, 480, 499, 543, 590, 638, 649, 697, 747, 779, 790, 892, 899, 907, 938, 955, 988, 1012, 1046, 1098, 1138, 1178, 1189, 1196, 1302, 1325, 1348, 1357, 1460, 1495, 1531, 1638, 1651, 1671, 1744, 2682, 3056, 3103, 3176, 3192, 3197, 3216, 3572, 3676
Zero-point energy: 96.8 kcal/mol
Entropy at 298.15 K (vibrations below 60 cm^-1 counted as 60): 428.6 J/(mol K)
Rotational constants (GHz): 2.594, 0.455, 0.388

20
Nc1cccc(C(=O)CS)c1 C8H9NOS
N 2.50 1.28 -1.95
C 1.29 1.09 -1.28
C 0.22 1.96 -1.48
C -1.00 1.74 -0.85
C -1.17 0.64 -0.02
C -0.11 -0.24 0.18
C -0.22 -1.44 1.06
O 0.73 -2.17 1.24
C -1.57 -1.69 1.72
S -1.60 -3.14 2.79
C 1.11 -0.01 -0.45
H 2.69 2.24 -2.20
H 3.29 0.84 -1.53
H 0.34 2.82 -2.13
H -1.81 2.43 -1.02
H -2.13 0.48 0.46
H -2.31 -1.81 0.92
H -1.84 -0.81 2.29
H -0.34 -3.49 2.51
H 1.92 -0.71 -0.27

## O/N=C(/Cl)CC1CC1, C5H8ClNO

Harmonic vibrations (cm^-1): 39, 66, 143, 266, 284, 299, 366, 388, 417, 481, 592, 753, 788, 814, 848, 910, 951, 968, 1009, 1052, 1080, 1101, 1144, 1194, 1204, 1229, 1272, 1328, 1387, 1425, 1474, 1482, 1520, 1690, 3058, 3123, 3145, 3150, 3174, 3232, 3245, 3841
Zero-point energy: 80.0 kcal/mol
Entropy at 298.15 K (vibrations below 60 cm^-1 counted as 60): 384.3 J/(mol K)
Rotational constants (GHz): 2.243, 1.230, 0.890

16
O/N=C(/Cl)CC1CC1 C5H8ClNO
O 1.49 -1.48 1.56
N 1.15 -2.24 0.43
C 0.85 -1.49 -0.55
Cl 0.38 -2.32 -1.99
C 0.81 0.01 -0.61
C -0.61 0.52 -0.67
C -0.90 1.88 -0.09
C -1.38 0.64 0.62
H 1.71 -2.17 2.20
H 1.37 0.33 -1.49
H 1.31 0.39 0.27
H -1.17 0.24 -1.55
H -1.64 2.49 -0.59
H -0.08 2.42 0.35
H -2.43 0.42 0.60
H -0.86 0.35 1.52

## O/N=C(\Cl)CC1CC1, C5H8ClNO

Harmonic vibrations (cm^-1): 53, 64, 130, 244, 276, 308, 372, 392, 432, 557, 634, 677, 781, 813, 847, 903, 960, 989, 1015, 1052, 1079, 1127, 1145, 1188, 1203, 1228, 1269, 1332, 1405, 1428, 1470, 1479, 1521, 1692, 3047, 3105, 3144, 3149, 3178, 3231, 3244, 3835
Zero-point energy: 80.0 kcal/mol
Entropy at 298.15 K (vibrations below 60 cm^-1 counted as 60): 384.7 J/(mol K)
Rotational constants (GHz): 3.045, 0.998, 0.852

16
O/N=C(\Cl)CC1CC1 C5H8ClNO
O 0.94 3.13 -1.33
N 0.29 1.90 -1.37
C 0.97 0.96 -0.85
Cl 2.54 1.18 -0.16
C 0.40 -0.42 -0.79
C 0.16 -0.89 0.63
C -1.09 -0.42 1.33
C -0.96 -1.86 0.88
H 0.31 3.71 -1.76
H -0.54 -0.41 -1.34
H 1.08 -1.11 -1.30
H 1.04 -0.99 1.23
H -1.03 -0.21 2.38
H -1.76 0.22 0.77
H -1.55 -2.17 0.04
H -0.81 -2.61 1.64

## O=S(=O)(Nc1ccccn1)[C@H]1CCC[C@H]([C@](O)(Cl)c2cnoc2)C1, C15H18ClN3O4S

Harmonic vibrations (cm^-1): 21, 23, 33, 54, 61, 70, 97, 120, 142, 153, 166, 180, 194, 230, 258, 277, 281, 310, 322, 328, 352, 364, 382, 405, 417, 444, 453, 471, 483, 516, 541, 579, 594, 612, 621, 632, 661, 675, 681, 757, 777, 791, 815, 829, 844, 876, 884, 887, 895, 904, 907, 916, 918, 930, 932, 982, 985, 1010, 1012, 1017, 1041, 1070, 1072, 1092, 1117, 1119, 1136, 1151, 1159, 1170, 1179, 1196, 1206, 1221, 1256, 1261, 1292, 1299, 1304, 1312, 1321, 1335, 1346, 1360, 1369, 1381, 1385, 1388, 1394, 1400, 1416, 1435, 1479, 1482, 1488, 1491, 1500, 1510, 1518, 1625, 1646, 1647, 3018, 3032, 3035, 3050, 3051, 3079, 3096, 3098, 3113, 3118, 3172, 3198, 3220, 3240, 3251, 3260, 3563, 3802
Zero-point energy: 207.3 kcal/mol
Entropy at 298.15 K (vibrations below 60 cm^-1 counted as 60): 634.1 J/(mol K)
Rotational constants (GHz): 0.268, 0.193, 0.152

42
O=S(=O)(Nc1ccccn1)[C@H]1CCC[C@H]([C@](O)(Cl)c2cnoc2)C1 C15H18ClN3O4S
O -0.16 -2.90 -2.25
S -0.51 -1.52 -2.34
O -1.42 -1.05 -3.32
N 0.93 -0.73 -2.56
C 1.03 0.68 -2.55
C 0.17 1.48 -3.30
C 0.36 2.85 -3.24
C 1.39 3.37 -2.47
C 2.20 2.48 -1.79
N 2.02 1.16 -1.80
C -1.08 -0.95 -0.75
C -2.54 -1.29 -0.54
C -2.99 -0.71 0.80
C -2.16 -1.26 1.95
C -0.64 -1.13 1.78
C -0.03 0.18 2.30
O -0.57 0.40 3.56
Cl -0.43 1.61 1.23
C 1.47 0.09 2.38
C 2.20 -0.54 3.43
N 3.49 -0.51 3.21
O 3.64 0.14 1.99
C 2.44 0.48 1.52
C -0.19 -1.52 0.36
H 1.69 -1.17 -2.06
H -0.60 1.03 -3.90
H -0.29 3.51 -3.81
H 1.58 4.44 -2.42
H 3.03 2.84 -1.19
H -0.98 0.14 -0.81
H -3.14 -0.90 -1.36
H -2.66 -2.38 -0.53
H -4.04 -0.96 0.97
H -2.92 0.38 0.76
H -2.46 -0.81 2.90
H -2.37 -2.33 2.04
H -0.19 -1.87 2.45
H -0.13 1.17 3.95
H 1.83 -1.00 4.33
H 2.42 0.96 0.56
H 0.85 -1.23 0.21
H -0.24 -2.61 0.28